Computed enthalpies of isomers (isolated molecules, 298.15 K)

**C9H14N6 (±0.2 kcal/mol)**

isomer	enthalpy above the lowest of these (kcal/mol)
NC[C@H]1CN[C@@H](/C=N\c2nccnn2)C1	1.7
NC[C@H]1CN[C@H](/C=N/c2nccnn2)C1	0.7
NC[C@H]1CN[C@H](/C=N\c2nccnn2)C1	2.8
NC[C@H]1CN[C@@H](/C=N/c2nccnn2)C1	0.0

**C8H14NO4P (±0.2 kcal/mol)**

isomer	enthalpy above the lowest of these (kcal/mol)
COC(=O)C[P@](C)[C@H]1C[C@@H](/C=N/O)O1	0.0
COC(=O)C[P@](C)[C@H]1C[C@H](/C=N\O)O1	0.3
COC(=O)C[P@](C)[C@H]1C[C@@H](/C=N\O)O1	1.0
COC(=O)C[P@](C)[C@H]1C[C@H](/C=N/O)O1	0.1

**C14H21FN4O2 (±0.9 kcal/mol)**

isomer	enthalpy above the lowest of these (kcal/mol)
CCOc1cc(NC(=O)[C@H]2CCCC[C@H]2NN)cnc1F	0.0
O=C[C@H]1CCCC[C@H](CCO)[C@H](/C=C(\F)c2nn[nH]n2)C1	39.0
C[C@H]1C[C@@H](O)[C@@]1(F)NC(=O)N(c1ccnnc1)C(C)(C)C	6.4
C[C@H]1CC[C@@H](CCO)C[C@@]1(F)NCC(=O)c1cnncn1	9.4
CCO[C@H]1N[C@H](CCc2ccc(F)nn2)[C@@H]2OCC[C@@H]2N1	23.3

**C11H18 (±0.2 kcal/mol)**

isomer	enthalpy above the lowest of these (kcal/mol)
C1CC[C@]23CCC[C@H]2C[C@@H]3C1	0.0
C1CC[C@]23CCC[C@@H]2C[C@H]3C1	58.4
C1CC[C@]23CCC[C@@H]2C[C@@H]3C1	21.0
C1CC[C@]23CCC[C@H]2C[C@H]3C1	7.5

**C6H14N2 (±0.18 kcal/mol)**

isomer	enthalpy above the lowest of these (kcal/mol)
C[C@H]1CN[C@H]1N(C)C	1.4
C[C@H]1CN[C@@H]1N(C)C	0.0

**C6H9FO2 (±0.4 kcal/mol)**

isomer	enthalpy above the lowest of these (kcal/mol)
C#CCC(F)(OC)OC	15.0
C=C[C@H](F)OC/C=C\O	0.0
C#CCC[C@](O)(F)OC	1.3